Proton affinities (calculated, gas phase, 298.15 K, ±3 kJ/mol):

CC(=O)OC(=O)c1ccnnc1

ion formed,atom,proton affinity (kJ/mol)
CC(=O)OC(=O)c1ccn[nH+]c1,N,900
CC(=O)OC(=O)c1cc[nH+]nc1,N,900
CC(=O)OC(=[OH+])c1ccnnc1,O,810
CC(=[OH+])OC(=O)c1ccnnc1,O,807

CC(=O)OCCCOC(=O)CC(C)c1cn[nH]n1

ion formed,atom,proton affinity (kJ/mol)
CC(=O)OCCCOC(=O)CC(C)c1cn[nH][nH+]1,N,941
CC(=O)OCCCOC(=[OH+])CC(C)c1cn[nH]n1,O,906
CC(=O)OCCCOC(=O)CC(C)c1c[nH+][nH]n1,N,903
CC(=[OH+])OCCCOC(=O)CC(C)c1cn[nH]n1,O,851